Calculated geometry of CC(C)c1cnc(CO)nc1, C8H12N2O (isolated molecules, Å, at the energy minimum)

Rotational constants (GHz): 2.886, 0.569, 0.531

23
CC(C)c1cnc(CO)nc1
C 1.9351 -0.7760 1.9034
C 1.5565 -1.1186 0.4636
C 1.1048 -2.5737 0.3501
C 0.5046 -0.1778 -0.0640
C -0.7600 -0.0684 0.4989
N -1.6904 0.7656 0.0276
C -1.3517 1.5067 -1.0246
C -2.3966 2.4500 -1.5571
O -3.5975 2.3866 -0.8335
N -0.1734 1.4912 -1.6495
C 0.7341 0.6497 -1.1609
H 1.0821 -0.9103 2.5696
H 2.2697 0.2568 1.9887
H 2.7356 -1.4278 2.2518
H 2.4432 -0.9873 -0.1620
H 1.8933 -3.2447 0.6895
H 0.2241 -2.7529 0.9680
H 0.8527 -2.8292 -0.6779
H -1.0458 -0.6656 1.3565
H -1.9864 3.4624 -1.5257
H -2.5720 2.2043 -2.6072
H -3.4562 1.7292 -0.1403
H 1.6942 0.6297 -1.6651